Calculated tautomeric equilibria (isolated molecules, 298.15 K, from a machine-learned potential, ±0.018 eV):

| tautomer A | tautomer B | ΔH (A to B) (eV) | ΔG (A to B) (eV) | B at equilibrium (%) |
| --- | --- | --- | --- | --- |
| O=C(CF)CBr | OC(=CF)CBr | 0.328 | 0.345 | <1 |
| O=C(CF)CBr | OC(=CBr)CF | 0.271 | 0.292 | <1 |
| C=COC(C=C)[N+](=O)[O-] | C=COC(C=C)=[N+]([O-])O | 0.424 | 0.422 | <1 |
| C=CC(C=O)CC(=O)O | C=CC(C=O)C=C(O)O | 1.012 | 1.056 | <1 |
| C=CC(C=O)CC(=O)O | C=CC(C=C(O)O)=CO | 0.994 | 1.027 | <1 |
| C=CC(C=O)CC(=O)O | C=CC(=CO)CC(=O)O | 0.070 | 0.121 | <1 |
| CCC(Cl)C(=O)OC | CCC(Cl)=C(O)OC | 1.179 | 1.146 | <1 |
| carbamoylbenzene (NC(=O)c1ccccc1) | N=C(O)c1ccccc1 | 0.492 | 0.505 | <1 |
| CCc1cnc(O)nc1 | CCc1cnc(=O)[nH]c1 | 0.141 | 0.128 | <1 |
| CN=C(CC=O)OC | CN=C(C=CO)OC | 0.021 | 0.076 | 5 |
| CN=C(CC=O)OC | CNC(=CC=O)OC | -0.261 | -0.205 | >99 |
| C#Cc1cncc(S)c1 | C#CC1=CN=CC(=S)C1 | 1.135 | 1.135 | <1 |